**Isomers, computed (gas phase, 298.15 K)**

C11H14O (±0.02 eV)

{"isomer": "CC[C@H](CC=O)c1ccccc1", "enthalpy_above_the_lowest_of_these_ev": 0.000}
{"isomer": "Cc1ccc(C/C=C/CO)cc1", "enthalpy_above_the_lowest_of_these_ev": 0.474}
{"isomer": "C=Cc1c(CC)cccc1CO", "enthalpy_above_the_lowest_of_these_ev": 0.546}
{"isomer": "COc1ccc(C2CC2)c(C)c1", "enthalpy_above_the_lowest_of_these_ev": 1.003}
{"isomer": "COCc1cccc(C2CC2)c1", "enthalpy_above_the_lowest_of_these_ev": 1.219}
{"isomer": "C=C(C)/C=C/C=C/C=C/C(C)=O", "enthalpy_above_the_lowest_of_these_ev": 1.406}
{"isomer": "C#C[C@H]1C[C@@H](C2CC2)CCC1=O", "enthalpy_above_the_lowest_of_these_ev": 2.336}
{"isomer": "C#CC[C@H](C=O)/C=C/C1CCC1", "enthalpy_above_the_lowest_of_these_ev": 3.232}

C10H15F3N2O3 (±0.03 eV)

{"isomer": "COC(=O)[C@H]1[C@@H](NC(C)=O)CCCN1C(F)(F)F", "enthalpy_above_the_lowest_of_these_ev": 0.000}
{"isomer": "C[C@H]1[C@H]2NCO[C@H]2[C@H](C(N)=O)C[C@@H]1OC(F)(F)F", "enthalpy_above_the_lowest_of_these_ev": 0.254}

C6H14N2O3S2 (±0.01 eV)

{"isomer": "C[C@H]1OC[C@@](N(C)C)(S(N)(=O)=O)S1", "enthalpy_above_the_lowest_of_these_ev": 0.000}
{"isomer": "C[C@H]1OC[C@](N(C)C)(S(N)(=O)=O)S1", "enthalpy_above_the_lowest_of_these_ev": 0.050}

C7H9NO3 (±0.009 eV)

{"isomer": "N#CC/C=C/C(=O)OCCO", "enthalpy_above_the_lowest_of_these_ev": 0.000}
{"isomer": "N#CC/C=C\\C(=O)OCCO", "enthalpy_above_the_lowest_of_these_ev": 0.065}